A relaxed molecule: calculated positions (pm); atoms in no particular order

atom x y z
C1 -192.3 120.9 -206.1
Br2 -247.7 -39.7 79.3
H3 -82.8 140.4 44.6
H4 142.8 -290.0 74.7
H5 220.1 134.8 55.5
C6 221.1 28.8 30.1
C7 62.0 -233.0 28.3
S8 -178.9 297.7 -168.2
H9 -193.5 107.7 -314.1
C10 51.3 -46.8 272.8
H11 234.8 20.1 -77.8
H12 -65.2 319.1 -235.4
Si13 64.5 -56.2 87.3
H14 308.3 -15.9 78.0
H15 14.2 70.5 -178.4
C16 -83.2 35.3 -142.9
C17 -80.1 37.2 9.1
H18 -36.9 -99.7 308.7
H19 -290.0 91.6 -168.0
H20 -32.2 -281.4 53.9
H21 75.2 -239.1 -79.8
H22 -94.8 -67.6 -177.9
H23 139.2 -91.3 319.6
H24 44.3 56.8 306.5

Bonds of each atom but hydrogen, with their lengths:
C1: S8 181.3, H9 108.8, C16 152.4, H19 108.9
Br2: C17 197.3
C6: H5 109.0, H11 109.1, Si13 187.1, H14 109.1
C7: H4 109.2, Si13 186.4, H20 109.0, H21 109.1
S8: C1 181.3, H12 133.8
C10: Si13 186.2, H18 108.9, H23 109.1, H24 109.2
Si13: C6 187.1, C7 186.4, C10 186.2, C17 189.1
C16: C1 152.4, H15 109.5, C17 152.0, H22 109.3
C17: Br2 197.3, H3 109.2, Si13 189.1, C16 152.0

SMILES: C[Si](C)(C)[C@H](Br)CCS

Atoms in the order of the SMILES: C7, Si13, C10, C6, C17, Br2, C16, C1, S8